# Computed enthalpies of isomers (gas phase, 298.15 K)

## C7H12N4O4S (±0.7 kcal/mol)

isomer,enthalpy above the lowest of these (kcal/mol)
O=S(=O)(CCCO)Cn1cnnc1/C=N/O,43.5
CC(=O)NCS(=O)(=O)c1nn(C)cc1NO,33.1
CC(=O)COc1nnc(CS(N)(=O)=O)n1C,0.0

## C7H11BrO2 (±0.5 kcal/mol)

isomer,enthalpy above the lowest of these (kcal/mol)
C=C(Br)CO/C=C\CCO,38.2
C=CC[C@@H](CBr)OC(C)=O,0.0

## C11H12F3NO (±0.3 kcal/mol)

isomer,enthalpy above the lowest of these (kcal/mol)
COC/C=N/Cc1ccc(C(F)(F)F)cc1,0.0
COC/C=N\Cc1ccc(C(F)(F)F)cc1,3.1